**Conformers, calculated (gas phase, atoms numbered as in the SMILES, hydrogens last, from a machine-learned potential, ±0.4 kJ/mol)**

O=C[C@@H]1CC[C@H](Br)C[C@@H](Nc2ccnnc2)CN1

| conformer | shape | relative energy (kJ/mol) |
| --- | --- | --- |
| 1 | O1-C2-C3-C4 131°; C8-C9-N10-C11 -62°; C9-N10-C11-C12 161° | 0.00 |
| 2 | O1-C2-C3-C4 132°; C8-C9-N10-C11 -62°; C9-N10-C11-C12 -13°; hydrogen bond N10-H···N18 2.24 Å | 2.28 |
| 3 | O1-C2-C3-C4 130°; C8-C9-N10-C11 -166°; C9-N10-C11-C12 17°; hydrogen bond N18-H···O1 2.14 Å | 4.20 |
| 4 | O1-C2-C3-C4 129°; C8-C9-N10-C11 -162°; C9-N10-C11-C12 23° | 4.75 |
| 5 | O1-C2-C3-C4 131°; C8-C9-N10-C11 -147°; C9-N10-C11-C12 -151° | 8.51 |

O=C[C@@H]1CC[C@H](Br)C[C@H](Nc2ccnnc2)CN1

| conformer | shape | relative energy (kJ/mol) |
| --- | --- | --- |
| 1 | O1-C2-C3-C4 136°; C8-C9-N10-C11 165°; C9-N10-C11-C12 -17° | 0.00 |
| 2 | O1-C2-C3-C4 131°; C8-C9-N10-C11 68°; C9-N10-C11-C12 20° | 0.17 |
| 3 | O1-C2-C3-C4 136°; C8-C9-N10-C11 83°; C9-N10-C11-C12 169° | 0.23 |
| 4 | O1-C2-C3-C4 133°; C8-C9-N10-C11 67°; C9-N10-C11-C12 21°; hydrogen bond N18-H···O1 2.11 Å | 0.61 |
| 5 | O1-C2-C3-C4 133°; C8-C9-N10-C11 63°; C9-N10-C11-C12 -161°; hydrogen bond N18-H···O1 2.12 Å | 0.83 |